## Conformers (computed, gas phase, atoms numbered as in the SMILES, hydrogens last, ±0.4 kJ/mol)

### C=CC[C@@H](Cl)c1ccc([N+](=O)[O-])cc1

conformer  shape                                                                       relative energy (kJ/mol)
1          C1-C2-C3-C4 -112°; C2-C3-C4-Cl5 177°; C3-C4-C6-C7 110°; C8-C9-N10-O11 -1°   0.00
2          C1-C2-C3-C4 116°; C2-C3-C4-Cl5 173°; C3-C4-C6-C7 115°; C8-C9-N10-O11 -179°  0.69
3          C1-C2-C3-C4 117°; C2-C3-C4-Cl5 63°; C3-C4-C6-C7 -69°; C8-C9-N10-O11 -179°   1.07
4          C1-C2-C3-C4 -115°; C2-C3-C4-Cl5 -63°; C3-C4-C6-C7 92°; C8-C9-N10-O11 2°     2.49
5          C1-C2-C3-C4 -122°; C2-C3-C4-Cl5 62°; C3-C4-C6-C7 109°; C8-C9-N10-O11 -178°  3.00

### C=CC[C@@H](Cl)c1ccccc1

conformer  shape                                                   relative energy (kJ/mol)
1          C1-C2-C3-C4 -116°; C2-C3-C4-Cl5 177°; C3-C4-C6-C7 117°  0.00
2          C1-C2-C3-C4 117°; C2-C3-C4-Cl5 62°; C3-C4-C6-C7 112°    1.05
3          C1-C2-C3-C4 115°; C2-C3-C4-Cl5 174°; C3-C4-C6-C7 -60°   1.69
4          C1-C2-C3-C4 -119°; C2-C3-C4-Cl5 63°; C3-C4-C6-C7 117°   3.31
5          C1-C2-C3-C4 -117°; C2-C3-C4-Cl5 -63°; C3-C4-C6-C7 94°   3.82